Calculated geometry of C/C(=C\P(C)C)c1ccc(C#N)cc1, C12H14NP (gas phase, Å, at the energy minimum):

Rotational constants (GHz): 1.687, 0.235, 0.220

28
C/C(=C\P(C)C)c1ccc(C#N)cc1
C 2.030 0.589 -3.233
C -0.509 0.389 3.796
C 0.681 0.393 -3.528
C -1.053 -2.232 3.030
H -2.860 0.607 0.520
H 1.839 0.657 0.142
H 3.485 0.849 -1.676
H 0.537 0.080 3.757
P -1.542 -0.520 2.574
C 2.443 0.676 -1.902
H -2.256 1.632 -0.796
C 2.987 0.710 -4.293
H 0.032 -2.351 3.061
C 0.157 0.341 -1.159
C -0.241 0.280 -2.499
H -0.896 0.198 4.797
H 0.363 0.332 -4.558
H -2.701 -0.039 -1.108
H 0.561 -0.646 1.244
C -0.837 0.197 -0.066
C -2.244 0.627 -0.374
H -1.468 -2.936 2.310
H -1.281 0.129 -2.746
H -0.573 1.459 3.605
N 3.761 0.806 -5.149
H -1.463 -2.469 4.011
C 1.513 0.557 -0.883
C -0.468 -0.314 1.123